Conformers, computed (isolated molecules, atoms numbered as in the SMILES, hydrogens last, ±0.1 kcal/mol)

C=C(C#CC)CO/C=C\C(=O)OC

{"conformer": "1", "shape": "C1-C2-C6-O7 0°; C2-C6-O7-C8 179°; C6-O7-C8-C9 180°; C8-C9-C10-O11 1°; C9-C10-O12-C13 180°", "relative_energy_kcal_per_mol": 0.00}
{"conformer": "2", "shape": "C1-C2-C6-O7 -4°; C2-C6-O7-C8 -83°; C6-O7-C8-C9 170°; C8-C9-C10-O11 177°; C9-C10-O12-C13 -180°", "relative_energy_kcal_per_mol": 0.16}
{"conformer": "3", "shape": "C1-C2-C6-O7 -3°; C2-C6-O7-C8 -82°; C6-O7-C8-C9 172°; C8-C9-C10-O11 177°; C9-C10-O12-C13 180°", "relative_energy_kcal_per_mol": 0.17}
{"conformer": "4", "shape": "C1-C2-C6-O7 0°; C2-C6-O7-C8 178°; C6-O7-C8-C9 178°; C8-C9-C10-O11 -179°; C9-C10-O12-C13 -180°", "relative_energy_kcal_per_mol": 0.67}

C=C(C#CC)CO/C=C/C(C)(C)C

{"conformer": "1", "shape": "C1-C2-C6-O7 0°; C2-C6-O7-C8 -180°; C6-O7-C8-C9 0°; C8-C9-C10-C11 -121°", "relative_energy_kcal_per_mol": 0.00}
{"conformer": "2", "shape": "C1-C2-C6-O7 -7°; C2-C6-O7-C8 -81°; C6-O7-C8-C9 5°; C8-C9-C10-C11 -123°", "relative_energy_kcal_per_mol": 0.26}
{"conformer": "3", "shape": "C1-C2-C6-O7 118°; C2-C6-O7-C8 178°; C6-O7-C8-C9 0°; C8-C9-C10-C11 -2°", "relative_energy_kcal_per_mol": 1.12}
{"conformer": "4", "shape": "C1-C2-C6-O7 118°; C2-C6-O7-C8 179°; C6-O7-C8-C9 0°; C8-C9-C10-C11 120°", "relative_energy_kcal_per_mol": 1.12}
{"conformer": "5", "shape": "C1-C2-C6-O7 139°; C2-C6-O7-C8 -73°; C6-O7-C8-C9 -2°; C8-C9-C10-C11 -121°", "relative_energy_kcal_per_mol": 1.43}

C=C(C#CC)CO/C=C/C(F)(F)F

{"conformer": "1", "shape": "C1-C2-C6-O7 0°; C2-C6-O7-C8 -180°; C6-O7-C8-C9 0°; C8-C9-C10-F11 -121°", "relative_energy_kcal_per_mol": 0.00}
{"conformer": "2", "shape": "C1-C2-C6-O7 -8°; C2-C6-O7-C8 -81°; C6-O7-C8-C9 6°; C8-C9-C10-F11 0°", "relative_energy_kcal_per_mol": 0.23}
{"conformer": "3", "shape": "C1-C2-C6-O7 -117°; C2-C6-O7-C8 -178°; C6-O7-C8-C9 0°; C8-C9-C10-F11 -120°", "relative_energy_kcal_per_mol": 0.81}
{"conformer": "4", "shape": "C1-C2-C6-O7 -118°; C2-C6-O7-C8 -178°; C6-O7-C8-C9 -1°; C8-C9-C10-F11 2°", "relative_energy_kcal_per_mol": 0.81}
{"conformer": "5", "shape": "C1-C2-C6-O7 137°; C2-C6-O7-C8 -73°; C6-O7-C8-C9 0°; C8-C9-C10-F11 0°", "relative_energy_kcal_per_mol": 1.03}

C=C(C#CC)CO/C=C/CC

{"conformer": "1", "shape": "C1-C2-C6-O7 0°; C2-C6-O7-C8 -180°; C6-O7-C8-C9 0°; C8-C9-C10-C11 118°", "relative_energy_kcal_per_mol": 0.00}
{"conformer": "2", "shape": "C1-C2-C6-O7 -7°; C2-C6-O7-C8 -82°; C6-O7-C8-C9 7°; C8-C9-C10-C11 -118°", "relative_energy_kcal_per_mol": 0.31}
{"conformer": "3", "shape": "C1-C2-C6-O7 -6°; C2-C6-O7-C8 -81°; C6-O7-C8-C9 7°; C8-C9-C10-C11 -117°", "relative_energy_kcal_per_mol": 0.32}
{"conformer": "4", "shape": "C1-C2-C6-O7 -6°; C2-C6-O7-C8 -82°; C6-O7-C8-C9 7°; C8-C9-C10-C11 118°", "relative_energy_kcal_per_mol": 0.36}
{"conformer": "5", "shape": "C1-C2-C6-O7 0°; C2-C6-O7-C8 -180°; C6-O7-C8-C9 0°; C8-C9-C10-C11 0°", "relative_energy_kcal_per_mol": 0.61}

C=C(C#CC)CO/C=C/COC

{"conformer": "1", "shape": "C1-C2-C6-O7 -1°; C2-C6-O7-C8 -180°; C6-O7-C8-C9 -1°; C8-C9-C10-O11 -117°; C9-C10-O11-C12 71°", "relative_energy_kcal_per_mol": 0.00}
{"conformer": "2", "shape": "C1-C2-C6-O7 -2°; C2-C6-O7-C8 180°; C6-O7-C8-C9 -2°; C8-C9-C10-O11 -118°; C9-C10-O11-C12 -178°", "relative_energy_kcal_per_mol": 0.38}
{"conformer": "3", "shape": "C1-C2-C6-O7 -5°; C2-C6-O7-C8 -81°; C6-O7-C8-C9 6°; C8-C9-C10-O11 -115°; C9-C10-O11-C12 -177°", "relative_energy_kcal_per_mol": 0.77}
{"conformer": "4", "shape": "C1-C2-C6-O7 -119°; C2-C6-O7-C8 -179°; C6-O7-C8-C9 -1°; C8-C9-C10-O11 -115°; C9-C10-O11-C12 71°", "relative_energy_kcal_per_mol": 0.98}
{"conformer": "5", "shape": "C1-C2-C6-O7 -8°; C2-C6-O7-C8 -81°; C6-O7-C8-C9 5°; C8-C9-C10-O11 -2°; C9-C10-O11-C12 180°", "relative_energy_kcal_per_mol": 1.44}

C=C(C#CC)CO/C=C\Cc1ccccc1

{"conformer": "1", "shape": "C1-C2-C6-O7 129°; C2-C6-O7-C8 -66°; C6-O7-C8-C9 139°; C8-C9-C10-C11 -121°; C9-C10-C11-C12 -156°", "relative_energy_kcal_per_mol": 0.00}
{"conformer": "2", "shape": "C1-C2-C6-O7 -126°; C2-C6-O7-C8 -94°; C6-O7-C8-C9 160°; C8-C9-C10-C11 -98°; C9-C10-C11-C12 91°", "relative_energy_kcal_per_mol": 0.87}
{"conformer": "3", "shape": "C1-C2-C6-O7 -1°; C2-C6-O7-C8 -79°; C6-O7-C8-C9 177°; C8-C9-C10-C11 -95°; C9-C10-C11-C12 -96°", "relative_energy_kcal_per_mol": 1.07}
{"conformer": "4", "shape": "C1-C2-C6-O7 6°; C2-C6-O7-C8 81°; C6-O7-C8-C9 -160°; C8-C9-C10-C11 119°; C9-C10-C11-C12 -26°", "relative_energy_kcal_per_mol": 1.36}